One bond to hydrogen stretched or pressed: calculated positions (Å) and forces (kcal/mol/Å, ±0.2); atoms in the order of the SMILES, hydrogens last

molecule	bond	relaxed length (Å)	length (Å)	force on H, away from its neighbour (kcal/mol/Å)	energy above the relaxed shape (kcal/mol)
C/C(=C/c1ccc(C)cc1)CC#N	C5–H18	1.082	1.407	-108.7	23.8
CN(CBr)C(=O)C[Si](C)(C)C	C3–H15	1.084	1.408	-105.5	23.4
N#CCC/C=C\c1ccc(N)cc1	C9–H21	1.081	0.951	153.8	8.8

# C/C(=C/c1ccc(C)cc1)CC#N

26
positions, forces
C -2.506 -2.538 1.467 -0.9 0.5 0.1
C -1.524 -1.701 0.708 0.9 1.1 0.1
C -1.240 -0.440 1.060 -0.4 -1.6 0.4
C -0.265 0.466 0.428 -10.1 1.2 3.7
C -0.618 1.799 0.191 -83.0 29.9 22.5
C 0.276 2.679 -0.399 -8.2 4.3 1.7
C 1.562 2.267 -0.756 -0.2 -2.5 0.9
C 2.528 3.234 -1.379 0.0 1.0 0.2
C 1.922 0.948 -0.497 -0.1 -0.7 0.1
C 1.026 0.059 0.090 1.7 2.1 -1.3
C -0.906 -2.371 -0.496 -0.1 -0.9 -0.1
C 0.089 -3.376 -0.111 1.2 -1.1 0.6
N 0.875 -4.158 0.219 -1.3 1.4 -0.5
H -3.327 -2.856 0.820 0.2 0.0 0.1
H -2.027 -3.443 1.846 0.3 -0.4 0.1
H -2.922 -1.991 2.310 0.2 -0.2 -0.3
H -1.800 -0.022 1.891 0.5 0.5 -0.5
H -1.906 2.242 0.544 99.4 -34.7 -27.1
H -0.025 3.703 -0.582 0.4 0.0 -0.1
H 2.095 3.708 -2.258 -0.1 0.1 0.0
H 3.445 2.732 -1.681 0.0 -0.3 0.0
H 2.794 4.025 -0.677 -0.2 -0.2 -0.3
H 2.918 0.609 -0.747 0.3 -0.1 0.0
H 1.348 -0.951 0.311 -0.5 0.3 0.1
H -0.425 -1.646 -1.150 0.0 0.2 -0.2
H -1.685 -2.879 -1.068 0.1 0.1 -0.1

# CN(CBr)C(=O)C[Si](C)(C)C

27
positions, forces
C -3.140 0.435 1.164 -0.2 1.8 0.3
N -1.793 -0.074 0.952 -8.4 -7.7 -0.6
C -1.615 -1.455 1.116 -73.9 -44.6 -27.5
Br -1.531 -2.028 3.033 -1.3 0.7 -3.8
C -0.741 0.832 1.039 2.4 0.4 -1.3
O -0.965 2.027 1.070 -0.1 -0.3 0.3
C 0.658 0.294 1.007 0.4 0.4 0.3
Si 1.348 0.174 -0.756 -0.2 -0.5 -1.0
C 3.123 -0.382 -0.623 0.0 0.1 0.8
C 0.368 -1.070 -1.751 0.6 0.8 -0.3
C 1.229 1.854 -1.545 -0.2 -0.2 0.0
H -3.840 -0.164 0.586 0.8 -0.3 0.0
H -3.175 1.468 0.839 0.2 -0.1 0.3
H -3.411 0.382 2.220 0.0 -0.1 0.1
H -2.719 -2.167 0.609 83.8 53.9 34.9
H -0.692 -1.815 0.690 -3.4 -3.5 -2.7
H 0.766 -0.654 1.532 0.0 -0.1 0.2
H 1.272 1.032 1.525 -0.1 -0.3 -0.3
H 3.715 0.330 -0.046 0.0 0.0 0.0
H 3.200 -1.354 -0.133 0.0 0.0 -0.2
H 3.578 -0.470 -1.610 0.0 0.0 -0.2
H -0.693 -0.818 -1.773 -0.3 -0.1 0.0
H 0.472 -2.083 -1.360 -0.1 -0.5 0.2
H 0.726 -1.083 -2.783 -0.1 0.1 0.3
H 1.554 1.821 -2.585 0.2 -0.1 -0.1
H 1.851 2.578 -1.018 0.3 0.3 0.3
H 0.204 2.226 -1.517 -0.4 0.1 0.0

# N#CCC/C=C\c1ccc(N)cc1

25
positions, forces
N 2.444 -3.216 3.912 0.0 0.1 0.0
C 2.041 -2.188 3.568 0.1 -0.5 0.1
C 1.508 -0.907 3.106 -0.2 0.5 -0.1
C 0.445 -1.081 2.013 0.8 0.0 -0.3
C 1.010 -1.749 0.797 0.1 -0.5 0.4
C 0.855 -1.362 -0.477 0.1 0.1 -0.2
C 0.044 -0.246 -0.984 -0.8 -0.1 0.2
C -1.214 0.080 -0.469 2.4 0.3 -1.9
C -1.952 1.139 -0.981 133.6 -31.1 -57.2
C -1.455 1.907 -2.035 3.2 -2.1 0.3
N -2.163 3.012 -2.507 -0.8 0.3 -0.1
C -0.209 1.576 -2.572 -0.1 1.2 -1.2
C 0.516 0.513 -2.060 0.7 -0.6 0.2
H 2.338 -0.308 2.730 0.0 -0.1 0.1
H 1.088 -0.386 3.966 0.1 0.0 0.0
H 0.057 -0.096 1.762 -0.1 0.1 0.0
H -0.382 -1.665 2.424 -0.4 -0.2 0.2
H 1.637 -2.614 0.985 -0.1 0.2 0.1
H 1.403 -1.916 -1.231 0.2 -0.1 0.0
H -1.641 -0.521 0.321 -0.1 0.1 0.0
H -2.807 1.339 -0.615 -138.3 32.1 59.2
H -1.951 3.268 -3.457 -0.2 0.0 0.2
H -3.157 2.968 -2.352 0.3 0.2 -0.3
H 0.188 2.155 -3.396 0.1 -0.3 0.2
H 1.477 0.268 -2.496 -0.5 0.2 0.1